## Computed heats of reaction (isolated molecules, 298.15 K, ±4 kJ/mol)

| reaction | reaction enthalpy (kJ/mol) |
| --- | --- |
| c1ccc(-c2cccnc2-c2ccccc2)cc1 + nitric acid, O[N+](=O)[O-] → O=[N+]([O-])c1ccc(-c2ccccc2)c(-c2ccccc2)n1 + water, O | -123.1 |
| c1ccc(-c2cccnc2-c2ccccc2)cc1 + chlorine, ClCl → Clc1ccc(-c2ccccc2)c(-c2ccccc2)n1 + hydrogen chloride, Cl | -129.9 |
| c1ccc(-c2cccnc2-c2ccccc2)cc1 + chlorine, ClCl → Clc1ccc(-c2ncccc2-c2ccccc2)cc1 + hydrogen chloride, Cl | -124.5 |
| c1ccc(-c2cccnc2-c2ccccc2)cc1 + nitric acid, O[N+](=O)[O-] → O=[N+]([O-])c1ccccc1-c1ncccc1-c1ccccc1 + water, O | -119.0 |
| CS(=O)(=O)CC(CN)S(C)(=O)=O + methane, C → CC(CS(C)(=O)=O)S(C)(=O)=O + methylamine, CN | 23.7 |
| CS(=O)(=O)CC(CN)S(C)(=O)=O + chlorine, ClCl → CS(=O)(=O)CC(Cl)(CN)S(C)(=O)=O + hydrogen chloride, Cl | -101.5 |
| CS(=O)(=O)CC(CN)S(C)(=O)=O + methane, C → ethylamine, CCN + CS(=O)(=O)CCS(C)(=O)=O | 23.4 |
| CS(=O)(=O)CC(CN)S(C)(=O)=O + chlorine, ClCl → CS(=O)(=O)CC(CN)S(=O)(=O)CCl + hydrogen chloride, Cl | -96.2 |